## Calculated tautomeric equilibria (isolated molecules, 298.15 K, machine-learned potential, ±3 kJ/mol)

| tautomer A | tautomer B | ΔH (A to B) (kJ/mol) | ΔG (A to B) (kJ/mol) |
| --- | --- | --- | --- |
| C#CC1CCC(C(C)=O)CC1S(C)(=O)=O | C#CC1CCC(=C(C)O)CC1S(C)(=O)=O | 46.4 | 45.3 |
| C#CC1CCC(C(C)=O)CC1S(C)(=O)=O | C#CC1CCC(C(=C)O)CC1S(C)(=O)=O | 45.6 | 47.6 |